Distorted molecules, calculated forces (eV/Å, ±0.009) and positions (Å). Atoms in the order of the SMILES, hydrogens last

COC(F)(CB(O)O)OC:

Energy above the relaxed shape: 3.938 eV

atom Fx Fy Fz x y z
C1 5.008 8.304 1.337 0.138 2.452 0.672
O2 0.077 1.060 4.952 -0.223 1.237 1.036
C3 -4.658 -9.775 -10.687 -0.520 0.559 0.084
F4 0.905 1.389 1.211 -1.782 0.928 -0.679
C5 5.753 2.720 3.297 -1.012 -0.947 0.338
B6 1.631 -0.557 1.745 0.201 -1.687 1.070
O7 -1.108 0.762 -1.774 1.083 -1.066 1.994
O8 -4.103 0.873 -3.103 0.467 -3.015 0.997
O9 0.986 0.380 0.839 0.429 0.569 -1.013
C10 -6.898 1.663 1.227 0.359 -0.274 -2.198
H11 -1.114 -1.353 -1.843 0.373 3.076 1.669
H12 -3.368 -0.217 -0.023 1.320 2.483 0.303
H13 1.442 -1.889 0.705 -0.613 3.123 0.081
H14 -2.290 0.155 1.700 -1.703 -0.883 1.087
H15 -1.392 -1.359 -3.305 -1.324 -1.450 -0.462
H16 0.261 -0.254 0.876 1.062 -0.132 1.733
H17 3.069 -1.024 2.249 1.148 -3.349 1.474
H18 2.709 -0.453 1.459 -0.742 -0.055 -2.755
H19 0.515 -1.429 0.582 0.302 -1.301 -2.002
H20 2.576 1.003 -1.445 1.025 -0.002 -2.907

C=CC[C@H]1CC[C@H]1c1ccc(F)cc1:

Energy above the relaxed shape: 0.462 eV

atom Fx Fy Fz x y z
C1 -0.514 0.620 0.882 3.257 0.483 2.239
C2 0.331 -0.138 0.085 1.921 0.511 2.326
C3 -0.081 0.918 0.569 1.003 0.123 1.215
C4 0.623 -0.604 -1.990 0.134 1.306 0.797
C5 -0.736 -2.232 -0.512 0.917 2.376 -0.038
C6 -0.183 0.416 0.763 0.395 1.655 -1.342
C7 0.862 2.989 1.087 -0.741 0.983 -0.514
C8 -1.002 -0.379 0.597 -1.189 -0.372 -0.771
C9 -1.229 -2.463 -0.127 -0.869 -1.008 -1.949
C10 0.660 1.388 1.883 -1.385 -2.309 -2.244
C11 0.114 0.932 -1.186 -2.125 -2.927 -1.233
F12 -0.393 -1.557 -0.271 -2.605 -4.127 -1.471
C13 1.728 2.920 -0.186 -2.516 -2.317 -0.072
C14 -0.325 -2.121 -1.072 -2.028 -0.990 0.172
H15 0.360 -0.210 -0.343 3.723 0.204 1.319
H16 -0.209 -0.272 -0.459 3.879 0.820 3.077
H17 0.170 0.014 -0.009 1.431 0.827 3.245
H18 -0.409 -0.640 0.206 0.351 -0.657 1.550
H19 0.331 -0.221 -0.726 1.579 -0.263 0.401
H20 -0.703 0.473 1.063 -0.410 1.663 1.624
H21 0.541 0.044 0.020 1.975 2.400 0.129
H22 -0.502 1.254 0.067 0.499 3.333 0.079
H23 0.414 -0.187 -0.137 1.090 0.912 -1.695
H24 -0.027 -0.041 -0.092 0.097 2.297 -2.166
H25 0.437 -0.910 -0.091 -1.576 1.738 -0.480
H26 0.675 0.665 -0.784 -0.247 -0.556 -2.662
H27 -0.059 -0.268 -0.474 -1.092 -2.837 -3.121
H28 -0.882 -0.769 0.955 -3.137 -2.798 0.611
H29 0.007 0.376 0.282 -2.325 -0.509 1.080

CN(C)[C@H]1CC[C@H](c2ccc(Cl)cc2)C1=O:

Energy above the relaxed shape: 0.250 eV

atom Fx Fy Fz x y z
C1 0.001 0.014 0.002 0.977 1.744 -2.881
N2 -0.037 0.048 -0.001 1.854 1.787 -1.721
C3 0.015 0.000 0.034 3.108 1.101 -2.001
C4 -0.179 -0.143 0.206 1.225 1.335 -0.497
C5 -0.721 0.148 0.352 0.230 2.308 0.133
C6 5.194 -2.625 -1.842 -0.644 1.461 1.118
C7 -0.522 0.499 0.401 -0.833 0.154 0.276
C8 -0.002 -0.037 -0.049 -1.252 -1.089 1.013
C9 -0.002 -0.011 0.047 -1.452 -2.282 0.312
C10 0.008 0.006 -0.019 -1.841 -3.441 0.970
C11 0.009 0.018 0.010 -2.041 -3.408 2.344
Cl12 -0.001 -0.013 0.000 -2.533 -4.848 3.171
C13 -0.006 -0.040 0.011 -1.857 -2.238 3.062
C14 -0.001 0.045 0.011 -1.462 -1.085 2.390
C15 0.023 0.242 0.221 0.441 0.015 -0.568
O16 -0.068 0.002 0.035 0.760 -0.949 -1.220
H17 -0.001 0.002 0.004 0.743 0.722 -3.202
H18 -0.001 -0.006 0.006 1.465 2.260 -3.706
H19 0.000 -0.001 -0.002 0.046 2.267 -2.668
H20 -0.001 -0.001 -0.011 3.764 1.180 -1.134
H21 0.000 0.001 -0.001 2.972 0.042 -2.244
H22 -0.016 -0.002 0.001 3.597 1.593 -2.842
H23 0.009 -0.012 0.004 2.021 1.157 0.235
H24 0.079 0.055 -0.062 -0.428 2.722 -0.634
H25 0.017 0.031 -0.014 0.731 3.137 0.624
H26 -0.796 0.372 -0.342 0.045 1.184 1.959
H27 -2.984 1.523 1.105 -1.486 1.892 1.447
H28 -0.006 -0.092 -0.078 -1.606 0.392 -0.468
H29 0.001 0.000 -0.015 -1.287 -2.307 -0.754
H30 -0.009 -0.007 -0.009 -1.987 -4.362 0.427
H31 -0.005 0.005 0.008 -2.019 -2.229 4.129
H32 0.003 -0.023 -0.010 -1.329 -0.176 2.960